# Conformers (computed, gas phase, atoms numbered as in the SMILES, hydrogens last, from a machine-learned potential, ±0.4 kJ/mol)

## C=C/C=C(/C(=O)c1cccs1)C1CC1

| conformer | shape | energy above the lowest (kJ/mol) |
| --- | --- | --- |
| 1 | C1-C2-C3-C4 178°; C3-C4-C5-O6 142°; C4-C5-C7-C8 -21°; C3-C4-C12-C13 128° | 0.0 |
| 2 | C1-C2-C3-C4 -177°; C3-C4-C5-O6 34°; C4-C5-C7-C8 11°; C3-C4-C12-C13 -66° | 2.8 |
| 3 | C1-C2-C3-C4 178°; C3-C4-C5-O6 140°; C4-C5-C7-C8 166°; C3-C4-C12-C13 129° | 3.4 |
| 4 | C1-C2-C3-C4 -178°; C3-C4-C5-O6 32°; C4-C5-C7-C8 -175°; C3-C4-C12-C13 -63° | 4.8 |
| 5 | C1-C2-C3-C4 -180°; C3-C4-C5-O6 -42°; C4-C5-C7-C8 -15°; C3-C4-C12-C13 -41° | 12.0 |

## C=C/C=C(\C(=O)c1cccs1)c1ccncc1

| conformer | shape | energy above the lowest (kJ/mol) |
| --- | --- | --- |
| 1 | C1-C2-C3-C4 180°; C3-C4-C5-O6 53°; C4-C5-C7-C8 8°; C3-C4-C12-C13 32° | 0.0 |
| 2 | C1-C2-C3-C4 -179°; C3-C4-C5-O6 106°; C4-C5-C7-C8 -2°; C3-C4-C12-C13 33° | 0.7 |
| 3 | C1-C2-C3-C4 179°; C3-C4-C5-O6 110°; C4-C5-C7-C8 -1°; C3-C4-C12-C13 157° | 2.7 |
| 4 | C1-C2-C3-C4 180°; C3-C4-C5-O6 -106°; C4-C5-C7-C8 -180°; C3-C4-C12-C13 148° | 3.5 |